## Calculated conformers (isolated molecules, atoms numbered as in the SMILES, hydrogens last, machine-learned potential, ±0.1 kcal/mol)

### C[C@H]1C[C@H](F)[C@@H](Br)C[C@@H]1O

conformer: shape, relative energy (kcal/mol)
1: C8-C9-O10-H22 64°; C1 on C2 equatorial; F5 on C4 axial; Br7 on C6 axial; O10 on C9 equatorial, 0.00
2: C8-C9-O10-H22 178°; C1 on C2 axial; F5 on C4 equatorial; Br7 on C6 equatorial; O10 on C9 axial, 1.69
3: C8-C9-O10-H22 -73°; C1 on C2 axial; F5 on C4 equatorial; Br7 on C6 equatorial; O10 on C9 axial, 3.37
4: C8-C9-O10-H22 70°, 6.37
5: C8-C9-O10-H22 175°, 7.12

### C[C@H]1C[C@@H](F)[C@H](Br)C[C@H]1O

1: C8-C9-O10-H22 -172°; C1 on C2 equatorial; F5 on C4 equatorial; Br7 on C6 equatorial; O10 on C9 axial, 0.00
2: C8-C9-O10-H22 67°; C1 on C2 equatorial; F5 on C4 equatorial; Br7 on C6 equatorial; O10 on C9 axial, 1.75
3: C8-C9-O10-H22 -66°; C1 on C2 axial; F5 on C4 axial; Br7 on C6 axial; O10 on C9 equatorial, 2.00
4: C8-C9-O10-H22 53°, 4.80
5: C8-C9-O10-H22 -169°, 5.84